Deprotonation enthalpies (computed, gas phase, 298.15 K, ±0.6 kcal/mol):

**CCc1ccc2nc(SC)[nH]c2c1**

{"ion_formed": "CCc1ccc2nc(SC)[n-]c2c1", "atom": "N", "deprotonation_enthalpy_kcal_per_mol": 337.6}

**CCc1ccc2nc([N+](=O)[O-])[nH]c2c1**

{"ion_formed": "CCc1ccc2nc([N+](=O)[O-])[n-]c2c1", "atom": "N", "deprotonation_enthalpy_kcal_per_mol": 325.6}

**CCc1nc2ccc(Br)cc2[nH]1**

{"ion_formed": "CCc1nc2ccc(Br)cc2[n-]1", "atom": "N", "deprotonation_enthalpy_kcal_per_mol": 335.0}

**CCc1nc2ccc(C(=O)OC)cc2[nH]1**

{"ion_formed": "CCc1nc2ccc(C(=O)OC)cc2[n-]1", "atom": "N", "deprotonation_enthalpy_kcal_per_mol": 334.8}